**Conformers (computed, gas phase, atoms numbered as in the SMILES, hydrogens last, ±0.004 eV)**

CCC[C@@H](CF)OC(C)=O

conformer  shape                                                                                      relative energy (eV)
1          C1-C2-C3-C4 -178°; C2-C3-C4-C5 175°; C3-C4-C5-F6 54°; C3-C4-O7-C8 157°; C4-O7-C8-C9 -180°  0.000
2          C1-C2-C3-C4 -60°; C2-C3-C4-C5 179°; C3-C4-C5-F6 54°; C3-C4-O7-C8 156°; C4-O7-C8-C9 -179°   0.009
3          C1-C2-C3-C4 175°; C2-C3-C4-C5 61°; C3-C4-C5-F6 49°; C3-C4-O7-C8 157°; C4-O7-C8-C9 -179°    0.012
4          C1-C2-C3-C4 176°; C2-C3-C4-C5 62°; C3-C4-C5-F6 50°; C3-C4-O7-C8 84°; C4-O7-C8-C9 -178°     0.020
5          C1-C2-C3-C4 -174°; C2-C3-C4-C5 -57°; C3-C4-C5-F6 -169°; C3-C4-O7-C8 84°; C4-O7-C8-C9 178°  0.035

CCC[C@@H](OC(C)=O)B(O)O

conformer  shape                                                                                                                        relative energy (eV)
1          C1-C2-C3-C4 -62°; C2-C3-C4-O5 79°; C3-C4-O5-C6 -158°; C4-O5-C6-C7 176°; C3-C4-B9-O10 -179°; hydrogen bond O10-H···O8 1.89 Å  0.000
2          C1-C2-C3-C4 -56°; C2-C3-C4-O5 -47°; C3-C4-O5-C6 -161°; C4-O5-C6-C7 174°; C3-C4-B9-O10 22°; hydrogen bond O11-H···O8 1.87 Å   0.030
3          C1-C2-C3-C4 178°; C2-C3-C4-O5 -65°; C3-C4-O5-C6 -166°; C4-O5-C6-C7 177°; C3-C4-B9-O10 -95°                                   0.117
4          C1-C2-C3-C4 60°; C2-C3-C4-O5 57°; C3-C4-O5-C6 168°; C4-O5-C6-C7 178°; C3-C4-B9-O10 98°                                       0.123
5          C1-C2-C3-C4 178°; C2-C3-C4-O5 54°; C3-C4-O5-C6 78°; C4-O5-C6-C7 -177°; C3-C4-B9-O10 -172°                                    0.138

CCC[C@@H](OC(C)=O)C1CC1

conformer  shape                                                                                        relative energy (eV)
1          C1-C2-C3-C4 177°; C2-C3-C4-O5 63°; C3-C4-O5-C6 -112°; C4-O5-C6-C7 180°; C3-C4-C9-C10 158°    0.000
2          C1-C2-C3-C4 -65°; C2-C3-C4-O5 176°; C3-C4-O5-C6 -141°; C4-O5-C6-C7 -179°; C3-C4-C9-C10 95°   0.022
3          C1-C2-C3-C4 -177°; C2-C3-C4-O5 175°; C3-C4-O5-C6 -84°; C4-O5-C6-C7 180°; C3-C4-C9-C10 -151°  0.047
4          C1-C2-C3-C4 178°; C2-C3-C4-O5 -60°; C3-C4-O5-C6 -83°; C4-O5-C6-C7 -179°; C3-C4-C9-C10 -162°  0.057
5          C1-C2-C3-C4 -60°; C2-C3-C4-O5 -180°; C3-C4-O5-C6 -85°; C4-O5-C6-C7 180°; C3-C4-C9-C10 -79°   0.066

CCC[C@@H](OC(C)=O)OC(F)(F)F

conformer  shape                                                                                        relative energy (eV)
1          C1-C2-C3-C4 63°; C2-C3-C4-O5 63°; C3-C4-O5-C6 -127°; C4-O5-C6-C7 -173°; C3-C4-O9-C10 156°    0.000
2          C1-C2-C3-C4 -179°; C2-C3-C4-O5 178°; C3-C4-O5-C6 -94°; C4-O5-C6-C7 -176°; C3-C4-O9-C10 149°  0.010
3          C1-C2-C3-C4 -64°; C2-C3-C4-O5 180°; C3-C4-O5-C6 -113°; C4-O5-C6-C7 -174°; C3-C4-O9-C10 150°  0.020
4          C1-C2-C3-C4 -180°; C2-C3-C4-O5 -59°; C3-C4-O5-C6 -93°; C4-O5-C6-C7 -176°; C3-C4-O9-C10 151°  0.037
5          C1-C2-C3-C4 -85°; C2-C3-C4-O5 65°; C3-C4-O5-C6 -128°; C4-O5-C6-C7 -173°; C3-C4-O9-C10 155°   0.073

CCC[C@@H](OC)OC(C)=O

conformer  shape                                                                                       relative energy (eV)
1          C1-C2-C3-C4 -179°; C2-C3-C4-O5 177°; C3-C4-O5-C6 -172°; C3-C4-O7-C8 136°; C4-O7-C8-C9 179°  0.000
2          C1-C2-C3-C4 -61°; C2-C3-C4-O5 -178°; C3-C4-O5-C6 -172°; C3-C4-O7-C8 130°; C4-O7-C8-C9 178°  0.005
3          C1-C2-C3-C4 178°; C2-C3-C4-O5 66°; C3-C4-O5-C6 -170°; C3-C4-O7-C8 86°; C4-O7-C8-C9 180°     0.005
4          C1-C2-C3-C4 61°; C2-C3-C4-O5 60°; C3-C4-O5-C6 -171°; C3-C4-O7-C8 139°; C4-O7-C8-C9 -180°    0.016
5          C1-C2-C3-C4 62°; C2-C3-C4-O5 62°; C3-C4-O5-C6 -170°; C3-C4-O7-C8 88°; C4-O7-C8-C9 178°      0.023

COC(=O)[C@@H](CCC(C)=O)OC(C)=O

conformer  shape                                                                                      relative energy (eV)
1          C1-O2-C3-O4 5°; O2-C3-C5-C6 87°; C3-C5-C6-C7 57°; C5-C6-C7-C8 -81°; C6-C7-C8-C9 157°       0.000
2          C1-O2-C3-O4 -1°; O2-C3-C5-C6 79°; C3-C5-C6-C7 60°; C5-C6-C7-C8 178°; C6-C7-C8-C9 -177°     0.081
3          C1-O2-C3-O4 5°; O2-C3-C5-C6 -94°; C3-C5-C6-C7 -58°; C5-C6-C7-C8 -63°; C6-C7-C8-C9 161°     0.083
4          C1-O2-C3-O4 3°; O2-C3-C5-C6 -100°; C3-C5-C6-C7 -173°; C5-C6-C7-C8 180°; C6-C7-C8-C9 -178°  0.128
5          C1-O2-C3-O4 4°; O2-C3-C5-C6 -97°; C3-C5-C6-C7 -66°; C5-C6-C7-C8 -178°; C6-C7-C8-C9 179°    0.131